**Calculated tautomers (isolated molecules, 298.15 K, ±0.3 kcal/mol)**

tautomer A: tautomer B, ΔH (A to B) (kcal/mol), ΔG (A to B) (kcal/mol), B at equilibrium (%)
NCc1csc(O)n1: NCc1csc(=O)[nH]1, -8.9, -8.7, >99
NCc1nc(S)cs1: NCC1=NC(=S)CS1, 7.4, 8.0, <1
Nc1csc(N)n1: N=c1[nH]c(N)cs1, 10.7, 10.6, <1
Nc1csc(O)n1: Nc1csc(=O)[nH]1, -5.6, -5.8, >99